# Computed conformers of C[C@]1(S(C)(=O)=O)C[C@H]2OC[C@@](Br)(CCO)[C@H]2C1 (isolated molecules, atoms numbered as in the SMILES, hydrogens last, ±0.1 kcal/mol)

conformer	shape	energy above the lowest (kcal/mol)
1	C1-C2-S3-C4 -66°; C10-C11-C13-C14 -174°; C11-C13-C14-O15 -60°; C13-C14-O15-H33 176°	0.00
2	C1-C2-S3-C4 -180°; C10-C11-C13-C14 -177°; C11-C13-C14-O15 -62°; C13-C14-O15-H33 180°	0.19
3	C1-C2-S3-C4 -66°; C10-C11-C13-C14 -61°; C11-C13-C14-O15 65°; C13-C14-O15-H33 -175°	0.33
4	C1-C2-S3-C4 -66°; C10-C11-C13-C14 -58°; C11-C13-C14-O15 64°; C13-C14-O15-H33 73°	0.81
5	C1-C2-S3-C4 62°; C10-C11-C13-C14 -61°; C11-C13-C14-O15 66°; C13-C14-O15-H33 -175°	0.86